# Bond dissociation enthalpies (calculated, isolated molecules, 298.15 K, from a machine-learned potential, ±0.5 kcal/mol)

## COCC(=O)NCC=O

bond	radicals formed	bond dissociation enthalpy (kcal/mol)
C-C	[CH2]NC(=O)COC + formyl radical, [CH]=O	77.0
C-H	COCC(=O)N[CH]C=O + hydrogen atom, [H]	80.0
C-O	methoxy radical, C[O] + [CH2]C(=O)NCC=O	82.3
C-O	methyl radical, [CH3] + [O]CC(=O)NCC=O	84.0
C-C	[CH2]OC + O=[C]NCC=O	85.8
C-H	CO[CH]C(=O)NCC=O + hydrogen atom, [H]	88.9
C-H	COCC(=O)NC[C]=O + hydrogen atom, [H]	90.8
C-N	COCC([NH])=O + [CH2]C=O	92.7
C-H	[CH2]OCC(=O)NCC=O + hydrogen atom, [H]	97.1
C-N	COC[C]=O + [NH]CC=O	99.6
N-H	COCC(=O)[N]CC=O + hydrogen atom, [H]	113.2

## COCC(=O)NCCc1ccccc1

bond	radicals formed	bond dissociation enthalpy (kcal/mol)
C-C	[CH2]NC(=O)COC + benzyl radical, [CH2]c1ccccc1	72.0
C-O	methoxy radical, C[O] + [CH2]C(=O)NCCc1ccccc1	82.7
C-O	methyl radical, [CH3] + [O]CC(=O)NCCc1ccccc1	83.5
C-C	[CH2]OC + O=[C]NCCc1ccccc1	85.4
C-H	COCC(=O)NC[CH]c1ccccc1 + hydrogen atom, [H]	88.9
C-H	CO[CH]C(=O)NCCc1ccccc1 + hydrogen atom, [H]	89.1
C-H	COCC(=O)N[CH]Cc1ccccc1 + hydrogen atom, [H]	93.2
C-H	[CH2]OCC(=O)NCCc1ccccc1 + hydrogen atom, [H]	96.9
C-N	COC[C]=O + [NH]CCc1ccccc1	100.1
C-N	COCC([NH])=O + [CH2]Cc1ccccc1	101.0
C-C	[CH2]CNC(=O)COC + phenyl radical, [c]1ccccc1	104.3
N-H	COCC(=O)[N]CCc1ccccc1 + hydrogen atom, [H]	111.5
C-H	COCC(=O)NCCc1[c]cccc1 + hydrogen atom, [H]	112.3
C-H	COCC(=O)NCCc1c[c]ccc1 + hydrogen atom, [H]	112.5
C-H	COCC(=O)NCCc1cc[c]cc1 + hydrogen atom, [H]	112.8

## COCC(=O)NCS

bond	radicals formed	bond dissociation enthalpy (kcal/mol)
C-S	[CH2]NC(=O)COC + sulfanyl radical, [SH]	68.6
C-O	methoxy radical, C[O] + [CH2]C(=O)NCS	82.7
C-O	methyl radical, [CH3] + [O]CC(=O)NCS	84.0
C-C	[CH2]OC + O=[C]NCS	86.4
S-H	COCC(=O)NC[S] + hydrogen atom, [H]	88.4
C-H	CO[CH]C(=O)NCS + hydrogen atom, [H]	88.8
C-H	COCC(=O)N[CH]S + hydrogen atom, [H]	91.8
C-N	COCC([NH])=O + [CH2]S	93.8
C-H	[CH2]OCC(=O)NCS + hydrogen atom, [H]	97.4
C-N	COC[C]=O + [NH]CS	98.9
N-H	COCC(=O)[N]CS + hydrogen atom, [H]	111.5

## COCC(=O)NCSC

bond	radicals formed	bond dissociation enthalpy (kcal/mol)
C-S	[CH2]NC(=O)COC + C[S]	67.2
C-S	COCC(=O)NC[S] + methyl radical, [CH3]	75.2
C-O	methoxy radical, C[O] + [CH2]C(=O)NCSC	82.9
C-O	methyl radical, [CH3] + CSCNC(=O)C[O]	83.9
C-C	[CH2]OC + CSCN[C]=O	85.5
C-H	CO[CH]C(=O)NCSC + hydrogen atom, [H]	89.0
C-H	COCC(=O)N[CH]SC + hydrogen atom, [H]	91.6
C-N	COCC([NH])=O + [CH2]SC	92.6
C-H	[CH2]SCNC(=O)COC + hydrogen atom, [H]	94.4
C-H	[CH2]OCC(=O)NCSC + hydrogen atom, [H]	97.2
C-N	COC[C]=O + CSC[NH]	99.3
N-H	COCC(=O)[N]CSC + hydrogen atom, [H]	111.5

## COCC(=O)NC[N+](=O)[O-]

bond	radicals formed	bond dissociation enthalpy (kcal/mol)
C-N	[CH2]NC(=O)COC + O=[N+][O-]	55.1
C-O	methoxy radical, C[O] + [CH2]C(=O)NC[N+](=O)[O-]	82.9
C-O	methyl radical, [CH3] + [O]CC(=O)NC[N+](=O)[O-]	84.5
C-C	[CH2]OC + O=[C]NC[N+](=O)[O-]	88.1
C-H	CO[CH]C(=O)NC[N+](=O)[O-] + hydrogen atom, [H]	88.3
C-H	COCC(=O)N[CH][N+](=O)[O-] + hydrogen atom, [H]	88.3
C-H	[CH2]OCC(=O)NC[N+](=O)[O-] + hydrogen atom, [H]	97.6
C-N	COC[C]=O + [NH]C[N+](=O)[O-]	98.4
C-N	COCC([NH])=O + [CH2][N+](=O)[O-]	100.3
N-H	COCC(=O)[N]C[N+](=O)[O-] + hydrogen atom, [H]	115.0

## COCNC(=O)CC#N

bond	radicals formed	bond dissociation enthalpy (kcal/mol)
C-C	COCN[C]=O + [CH2]C#N	79.8
C-O	methoxy radical, C[O] + [CH2]NC(=O)CC#N	82.4
C-O	methyl radical, [CH3] + N#CCC(=O)NC[O]	84.8
C-H	COCNC(=O)[CH]C#N + hydrogen atom, [H]	91.6
C-H	CO[CH]NC(=O)CC#N + hydrogen atom, [H]	94.5
C-H	[CH2]OCNC(=O)CC#N + hydrogen atom, [H]	97.1
C-N	[CH2]OC + N#CCC([NH])=O	99.2
C-N	COC[NH] + N#CC[C]=O	100.9
N-H	COC[N]C(=O)CC#N + hydrogen atom, [H]	111.3
C-C	[CH2]C(=O)NCOC + [C]#N	116.0